Tautomers (calculated, gas phase, 298.15 K, from a machine-learned potential, ±0.5 kcal/mol):

| tautomer A | tautomer B | ΔH (A to B) (kcal/mol) | ΔG (A to B) (kcal/mol) |
| --- | --- | --- | --- |
| CC(C)(C)C(S)=CCC(=O)O | CC(C)(C)C(=S)CCC(=O)O | -2.1 | -2.1 |
| CC(C)(C)C(S)=CC=C(O)O | CC(C)(C)C(=S)CCC(=O)O | -21.2 | -21.5 |
| CC(C)(C)C(=S)CC=C(O)O | CC(C)(C)C(=S)CCC(=O)O | -22.8 | -23.2 |
| CC(C)(C)C(S)=CCN | CC(C)(C)C(=S)CCN | -0.9 | -1.0 |